Conformers, calculated (gas phase, atoms numbered as in the SMILES, hydrogens last, machine-learned potential, ±0.004 eV)

CC#C[C@@H]1C(=O)NC(=O)[C@H]1OC(C)=O:

conformer: shape | ΔE (eV)
1: C8-C10-O11-C12 53°; C10-O11-C12-C13 -176° | 0.000
2: C8-C10-O11-C12 -101°; C10-O11-C12-C13 177° | 0.046
3: C8-C10-O11-C12 -166°; C10-O11-C12-C13 178° | 0.080
4: C8-C10-O11-C12 -85°; C10-O11-C12-C13 -6° | 0.314

CC#C[C@@H]1C(=O)NC(=O)[C@@H]1Oc1ccccc1:

1: C8-C10-O11-C12 166°; C10-O11-C12-C13 -176° | 0.000
2: C8-C10-O11-C12 95°; C10-O11-C12-C13 156° | 0.007
3: C8-C10-O11-C12 157°; C10-O11-C12-C13 6° | 0.013
4: C8-C10-O11-C12 93°; C10-O11-C12-C13 154° | 0.026
5: C8-C10-O11-C12 94°; C10-O11-C12-C13 -29° | 0.026

CC#C[C@@H]1C(=O)NC(=O)[C@H]1Oc1ccccc1:

1: C8-C10-O11-C12 -170°; C10-O11-C12-C13 178° | 0.000
2: C8-C10-O11-C12 -90°; C10-O11-C12-C13 16° | 0.025
3: C8-C10-O11-C12 -93°; C10-O11-C12-C13 24° | 0.026
4: C8-C10-O11-C12 -92°; C10-O11-C12-C13 -159° | 0.030
5: C8-C10-O11-C12 -95°; C10-O11-C12-C13 25° | 0.032

CC#C[C@@H]1C(=O)NC(=O)[C@@H]1SC:

1: C8-C10-S11-C12 66° | 0.000
2: C8-C10-S11-C12 -58° | 0.038
3: C8-C10-S11-C12 75° | 0.044
4: C8-C10-S11-C12 -44° | 0.065
5: C8-C10-S11-C12 177° | 0.100